Computed positions (Å) and forces (eV/Å, ±0.009), distorted molecules. Atoms in the order of the SMILES, hydrogens last

C/C(=C/Br)c1ccc(C(F)(F)F)cc1

Energy above the relaxed shape: 0.47 eV

Positions:
C1 -1.31 2.01 -1.99
C2 -0.46 0.77 -1.96
C3 -0.13 0.24 -3.16
Br4 0.87 -1.41 -3.33
C5 -0.13 0.21 -0.64
C6 1.23 0.02 -0.28
C7 1.53 -0.48 0.93
C8 0.54 -0.85 1.86
C9 0.87 -1.32 3.22
F10 2.15 -1.89 3.26
F11 0.02 -2.32 3.62
F12 0.82 -0.37 4.16
C13 -0.75 -0.66 1.48
C14 -1.08 -0.16 0.24
H15 -1.54 2.30 -2.98
H16 -0.74 2.79 -1.45
H17 -2.23 1.85 -1.44
H18 -0.41 0.67 -4.09
H19 1.98 0.30 -1.00
H20 2.57 -0.62 1.22
H21 -1.58 -0.92 2.24
H22 -2.15 0.01 -0.03

Forces:
C1 1.15 0.19 1.60
C2 -0.22 -0.59 -1.65
C3 0.44 -0.61 1.83
Br4 -0.42 0.73 -0.01
C5 2.23 0.02 -1.24
C6 -1.48 0.67 -1.24
C7 1.24 -0.88 1.94
C8 0.62 0.65 -0.94
C9 1.03 -1.82 1.04
F10 -1.71 0.97 0.03
F11 0.74 1.06 -0.32
F12 0.09 -0.49 -0.57
C13 -2.41 -1.00 2.75
C14 -2.62 0.50 -0.13
H15 -0.19 0.45 -1.07
H16 -0.57 -0.17 -0.45
H17 -0.40 -0.01 0.22
H18 -0.08 0.14 -0.47
H19 0.31 0.02 -0.06
H20 -0.13 0.03 -0.11
H21 1.41 0.43 -1.53
H22 0.94 -0.30 0.37

NCC(=C=O)Cc1ccccc1

Energy above the relaxed shape: 0.35 eV

Positions:
N1 1.06 2.56 -0.77
C2 0.80 1.36 -1.55
C3 1.58 0.21 -0.93
C4 2.44 -0.47 -1.64
O5 3.22 -1.04 -2.32
C6 1.39 -0.17 0.51
C7 -0.01 -0.56 0.76
C8 -0.98 0.37 1.29
C9 -2.26 -0.02 1.51
C10 -2.73 -1.28 1.20
C11 -1.84 -2.18 0.62
C12 -0.51 -1.84 0.47
H13 0.49 3.33 -1.10
H14 2.04 2.89 -1.01
H15 -0.24 1.13 -1.42
H16 1.01 1.41 -2.62
H17 2.08 -0.99 0.76
H18 1.66 0.68 1.12
H19 -0.58 1.36 1.57
H20 -2.93 0.72 1.87
H21 -3.75 -1.60 1.32
H22 -2.15 -3.21 0.40
H23 0.21 -2.55 -0.01

Forces:
N1 2.00 1.35 -0.67
C2 0.59 -0.68 0.10
C3 0.24 -0.02 -0.50
C4 0.75 -0.21 -1.02
O5 -0.74 0.39 0.73
C6 0.68 0.10 -0.09
C7 -2.70 -0.10 1.02
C8 3.42 -0.14 -0.47
C9 -1.11 0.25 0.06
C10 0.49 -0.81 -0.69
C11 -0.46 -0.88 0.55
C12 1.85 0.09 -1.19
H13 -0.23 -0.20 0.07
H14 -1.49 -0.64 0.62
H15 -0.83 -0.15 -0.05
H16 0.01 0.11 0.23
H17 -0.22 0.13 0.00
H18 -0.01 0.11 0.24
H19 -0.63 -0.54 -0.23
H20 -0.73 0.54 0.52
H21 -0.20 0.25 0.18
H22 0.06 0.60 -0.01
H23 -0.76 0.43 0.60

C/C=C/C=C\C=C/CC

Energy above the relaxed shape: 9.74 eV

Positions:
C1 2.91 -3.37 1.00
C2 2.90 -2.15 0.42
C3 1.51 -1.34 0.22
C4 1.45 -0.30 -0.54
C5 0.28 0.48 -0.64
C6 -1.08 0.08 0.12
C7 -2.25 0.43 -0.32
C8 -2.44 2.01 -0.79
C9 -2.80 3.27 -0.20
H10 2.09 -3.80 1.63
H11 3.92 -3.43 1.78
H12 3.54 -4.12 0.50
H13 3.63 -1.70 0.05
H14 0.68 -1.99 0.75
H15 2.39 -0.06 -0.96
H16 0.26 1.50 -1.06
H17 -1.05 -0.67 0.46
H18 -3.09 0.30 0.31
H19 -1.48 2.10 -1.61
H20 -3.31 1.73 -1.72
H21 -1.96 3.42 0.49
H22 -3.60 2.98 0.23
H23 -2.82 4.06 -0.76

Forces:
C1 4.14 -5.19 4.96
C2 -11.95 3.65 -0.04
C3 4.06 -10.22 5.09
C4 -2.88 4.92 -1.68
C5 -1.23 0.11 1.64
C6 4.71 14.29 -10.40
C7 -2.33 7.47 1.61
C8 1.51 -5.28 -10.26
C9 6.43 -2.88 2.89
H10 0.56 0.63 -1.18
H11 -2.36 0.78 -0.67
H12 -1.31 -0.24 -0.91
H13 6.19 3.26 -2.99
H14 1.35 1.92 -1.23
H15 0.60 0.98 -0.87
H16 0.30 -0.86 -0.14
H17 1.10 -16.99 8.62
H18 -1.13 -1.60 0.23
H19 -2.39 0.15 2.27
H20 1.91 1.02 2.25
H21 -0.72 0.54 0.61
H22 -5.98 -0.31 3.78
H23 -0.56 3.85 -3.59

FC(F)(F)O/C=C/C=C\Br

Energy above the relaxed shape: 0.22 eV

Positions:
F1 1.89 1.01 3.26
C2 1.68 1.20 2.02
F3 2.80 1.09 1.31
F4 1.25 2.46 1.80
O5 0.75 0.29 1.61
C6 0.34 0.33 0.27
C7 -0.59 -0.54 -0.13
C8 -0.92 -0.52 -1.56
C9 -1.80 -1.33 -2.12
Br10 -2.77 -2.70 -1.19
H11 0.86 1.09 -0.34
H12 -0.95 -1.27 0.53
H13 -0.53 0.22 -2.17
H14 -2.09 -1.27 -3.14

Forces:
F1 0.49 -0.07 1.40
C2 -1.39 0.30 -2.08
F3 0.54 -0.14 0.06
F4 0.08 -0.28 0.30
O5 -0.08 0.14 -0.34
C6 0.70 0.46 0.63
C7 1.31 1.25 -1.52
C8 -0.76 -0.95 2.19
C9 -0.84 -0.97 0.25
Br10 0.35 0.40 -0.24
H11 -0.58 -0.66 0.42
H12 -0.56 -0.67 0.57
H13 0.88 1.24 -0.94
H14 -0.14 -0.03 -0.70

c1ccc(C2CC2)nc1

Energy above the relaxed shape: 7.64 eV

Positions:
C1 1.79 2.01 -0.34
C2 1.00 1.67 0.80
C3 0.08 0.74 0.86
C4 0.32 -0.12 -0.27
C5 -0.61 -1.31 -0.50
C6 -1.09 -2.18 0.92
C7 -1.99 -1.31 -0.09
N8 1.28 0.18 -1.41
C9 1.89 1.18 -1.19
H10 2.48 3.21 -0.27
H11 0.70 2.86 1.66
H12 -0.60 0.57 1.52
H13 -0.38 -1.90 -1.35
H14 -0.77 -1.80 1.75
H15 -1.18 -3.25 0.59
H16 -2.68 -1.84 -0.58
H17 -2.42 -0.40 0.21
H18 2.51 1.25 -2.16

Forces:
C1 0.91 13.53 13.43
C2 0.58 9.11 2.07
C3 3.83 -2.89 -6.19
C4 -0.76 -1.22 -2.67
C5 1.60 0.17 1.91
C6 -2.67 -1.32 -9.76
C7 1.94 0.69 3.40
N8 -9.35 -10.62 3.87
C9 7.88 -1.55 -13.32
H10 -2.21 -4.25 -0.41
H11 1.29 -3.65 -2.23
H12 -3.82 -0.89 3.96
H13 0.54 -0.61 -0.54
H14 1.91 1.89 4.91
H15 0.40 1.30 1.32
H16 -2.06 -2.12 -2.03
H17 -0.22 1.08 0.80
H18 0.20 1.35 1.48

C=C[C@H](N/C=C\N(C)C)[C@@H]1CO1

Energy above the relaxed shape: 2.36 eV

Positions:
C1 3.83 -0.24 -0.65
C2 2.76 -1.01 -0.82
C3 1.62 -1.15 0.17
N4 0.40 -0.69 -0.46
C5 -0.81 -1.24 -0.05
C6 -1.97 -0.58 -0.06
N7 -2.02 0.79 -0.46
C8 -3.11 1.50 0.18
C9 -2.07 0.93 -1.91
C10 1.93 -0.48 1.49
C11 1.22 0.20 2.38
O12 1.87 0.95 1.49
H13 4.59 -0.19 -1.42
H14 3.98 0.36 0.24
H15 2.62 -1.57 -1.73
H16 1.49 -2.22 0.37
H17 0.36 0.33 -0.52
H18 -0.78 -2.29 0.22
H19 -2.89 -1.08 0.21
H20 -4.09 1.09 -0.11
H21 -3.02 1.43 1.26
H22 -3.08 2.55 -0.11
H23 -3.01 0.54 -2.33
H24 -1.98 1.98 -2.17
H25 -1.25 0.38 -2.36
H26 2.79 -0.88 2.02
H27 -0.10 0.27 1.90
H28 1.04 0.31 3.34

Forces:
C1 -0.01 0.03 0.00
C2 0.09 0.10 0.14
C3 -0.67 -0.14 0.23
N4 0.13 0.00 0.02
C5 -0.11 -0.01 0.04
C6 -0.01 -0.04 -0.07
N7 -0.02 0.00 0.00
C8 0.00 -0.01 0.00
C9 -0.02 0.00 0.00
C10 4.24 -3.19 -2.28
C11 -11.25 1.37 -3.02
O12 2.96 1.92 -0.81
H13 0.00 -0.01 -0.02
H14 0.00 -0.03 -0.02
H15 -0.04 -0.01 0.03
H16 0.01 -0.01 -0.02
H17 -0.03 0.02 0.03
H18 0.00 0.01 0.00
H19 0.02 0.01 0.00
H20 0.01 0.00 0.00
H21 0.01 0.00 -0.01
H22 0.01 0.00 0.00
H23 0.01 0.00 0.00
H24 0.00 0.00 0.01
H25 0.01 0.00 -0.01
H26 0.86 -0.07 -0.77
H27 3.07 -0.43 1.74
H28 0.74 0.49 4.76

C=C[C@H](N/C=C\OC(C)=O)c1cccs1

Energy above the relaxed shape: 5.96 eV

Positions:
C1 2.10 -2.16 -1.72
C2 1.89 -1.34 -0.58
C3 0.74 -1.15 -0.01
N4 0.37 0.34 0.03
C5 -0.98 0.53 0.39
C6 -1.64 1.64 -0.12
O7 -1.05 2.44 -1.32
C8 -1.98 3.43 -1.79
C9 -1.12 4.00 -2.99
O10 -2.98 3.75 -1.39
C11 0.49 -1.60 1.40
C12 -0.02 -2.81 1.89
C13 0.25 -2.88 3.26
C14 0.94 -1.86 3.81
S15 1.28 -0.68 2.76
H16 3.10 -2.25 -2.10
H17 1.28 -2.73 -2.16
H18 2.75 -0.95 -0.01
H19 -0.11 -1.75 -0.53
H20 0.59 0.64 -0.99
H21 -1.22 0.26 1.11
H22 -2.57 2.03 0.24
H23 -0.20 4.39 -2.56
H24 -1.83 4.76 -3.35
H25 -0.77 3.24 -3.70
H26 -0.54 -3.40 1.11
H27 -0.18 -3.75 3.87
H28 1.22 -1.68 4.99

Forces:
C1 -0.45 1.98 2.93
C2 9.12 -3.56 -5.52
C3 -11.04 1.40 3.75
N4 1.03 -1.46 -3.08
C5 6.43 12.00 -21.07
C6 2.08 -0.72 -1.63
O7 -3.18 -1.64 3.46
C8 9.12 -2.48 -3.72
C9 -1.68 0.29 0.99
O10 -5.39 1.33 2.42
C11 1.56 -0.42 1.79
C12 0.79 2.78 -2.04
C13 -2.04 -3.95 1.90
C14 0.38 -0.39 4.72
S15 0.01 1.00 -3.18
H16 0.05 -0.18 -0.11
H17 0.21 0.43 0.04
H18 -0.27 -0.03 -0.88
H19 1.08 0.93 0.12
H20 -0.88 -0.06 2.40
H21 -6.96 -8.31 19.88
H22 -0.20 0.08 -0.03
H23 -0.37 0.37 0.03
H24 1.02 -0.12 -0.65
H25 -0.80 0.25 0.21
H26 0.31 -0.25 1.31
H27 0.95 1.48 -0.80
H28 -0.87 -0.73 -3.23

C=C/C=C(\F)C(=O)N(C)C

Energy above the relaxed shape: 6.49 eV

Positions:
C1 -2.73 -3.00 -1.24
C2 -1.56 -2.40 -1.30
C3 -1.30 -1.12 -0.50
C4 -0.37 -0.17 -0.53
F5 0.61 -0.52 -1.48
C6 -0.24 0.74 0.38
O7 -1.02 1.37 0.90
N8 1.07 1.55 0.67
C9 2.13 0.77 0.44
C10 1.22 2.84 1.40
H11 -3.53 -2.83 -0.39
H12 -2.86 -4.00 -1.82
H13 -0.89 -2.64 -2.04
H14 -2.10 -1.06 0.27
H15 1.99 -0.66 0.19
H16 2.87 0.84 -0.30
H17 2.91 0.76 1.43
H18 1.99 3.25 0.87
H19 1.35 2.64 2.34
H20 0.26 3.26 1.10

Forces:
C1 -2.65 -3.00 1.65
C2 0.09 3.82 1.65
C3 -3.06 -2.18 0.87
C4 0.98 -8.71 -7.11
F5 -0.59 1.46 0.77
C6 8.83 9.22 3.84
O7 -9.34 2.27 3.81
N8 -1.89 -3.33 -2.78
C9 5.87 -6.13 3.43
C10 -4.28 -2.39 -6.10
H11 1.79 0.00 -2.10
H12 0.02 2.00 0.84
H13 1.80 -0.73 -1.65
H14 0.69 0.53 -0.42
H15 -0.14 4.05 1.33
H16 0.53 1.26 -1.91
H17 -1.91 -0.23 -1.91
H18 2.21 1.75 -0.81
H19 0.82 -0.58 5.73
H20 0.22 0.91 0.87